Computed enthalpies of homolysis of CC(=O)c1nc(S(C)(=O)=O)cs1 (isolated molecules, 298.15 K, ±0.02 eV)

bond: radicals formed, enthalpy of homolysis (eV)
C-H: CC(=O)c1nc(S(C)(=O)=O)[c]s1 + hydrogen atom ([H]), 5.239
C-H: [CH2]S(=O)(=O)c1csc(C(C)=O)n1 + hydrogen atom ([H]), 4.545
C-C: acetyl radical (C[C]=O) + CS(=O)(=O)c1cs[c]n1, 4.285
C-H: [CH2]C(=O)c1nc(S(C)(=O)=O)cs1 + hydrogen atom ([H]), 4.157
C-C: methyl radical ([CH3]) + CS(=O)(=O)c1csc([C]=O)n1, 3.893
C-S: CC(=O)c1n[c]cs1 + C[S](=O)=O, 3.561
C-S: CC(=O)c1nc([S](=O)=O)cs1 + methyl radical ([CH3]), 3.194